**Bond strengths, computed (gas phase, 298.15 K, ±0.02 eV)**

CCOc1ncon1

bond	radicals formed	bond dissociation enthalpy (eV)
C-C	methyl radical, [CH3] + [CH2]Oc1ncon1	3.971
C-O	ethyl radical, [CH2]C + [O]c1ncon1	3.263
C-O	CC[O] + [c]1ncon1	4.861
C-H	[CH2]COc1ncon1 + hydrogen atom, [H]	4.468
C-H	C[CH]Oc1ncon1 + hydrogen atom, [H]	4.273
C-H	CCOc1n[c]on1 + hydrogen atom, [H]	5.149

CCOc1ncsn1

bond	radicals formed	bond dissociation enthalpy (eV)
C-C	methyl radical, [CH3] + [CH2]Oc1ncsn1	3.931
C-O	ethyl radical, [CH2]C + [O]c1ncsn1	3.204
C-O	CC[O] + [c]1ncsn1	4.721
C-H	[CH2]COc1ncsn1 + hydrogen atom, [H]	4.463
C-H	C[CH]Oc1ncsn1 + hydrogen atom, [H]	4.246
C-H	CCOc1n[c]sn1 + hydrogen atom, [H]	4.885